Computed enthalpies of homolysis (gas phase, 298.15 K, from a machine-learned potential, ±2 kJ/mol)

O=CCOc1cccc(Br)c1:

bond: radicals formed | enthalpy of homolysis (kJ/mol)
C-C: [CH]=O + [CH2]Oc1cccc(Br)c1 | 330.7
C-O: [CH2]C=O + [O]c1cccc(Br)c1 | 243.2
C-O: [O]CC=O + Brc1c[c]ccc1 | 423.7
C-Br: O=CCOc1c[c]ccc1 + [Br] | 342.3
C-H: O=[C]COc1cccc(Br)c1 + [H] | 375.5
C-H: O=C[CH]Oc1cccc(Br)c1 + [H] | 357.2
C-H: O=CCOc1[c]ccc(Br)c1 + [H] | 474.8
C-H: O=CCOc1c[c]cc(Br)c1 + [H] | 472.4
C-H: O=CCOc1cc[c]c(Br)c1 + [H] | 481.7
C-H: O=CCOc1[c]c(Br)ccc1 + [H] | 477.2

O=CCOc1cccc(C2CC2)c1:

C-C: [CH]=O + [CH2]Oc1cccc(C2CC2)c1 | 330.7
C-O: [CH2]C=O + [O]c1cccc(C2CC2)c1 | 239.4
C-O: [O]CC=O + [c]1cccc(C2CC2)c1 | 424.6
C-C: O=CCOc1c[c]ccc1 + [CH]1CC1 | 471.7
C-H: O=[C]COc1cccc(C2CC2)c1 + [H] | 375.2
C-H: O=C[CH]Oc1cccc(C2CC2)c1 + [H] | 353.2
C-H: O=CCOc1[c]ccc(C2CC2)c1 + [H] | 472.4
C-H: O=CCOc1c[c]cc(C2CC2)c1 + [H] | 471.0
C-H: O=CCOc1cc[c]c(C2CC2)c1 + [H] | 473.4
C-H: O=CCOc1cccc([C]2CC2)c1 + [H] | 407.6
C-H: O=CCOc1cccc(C2[CH]C2)c1 + [H] | 453.0
C-H: O=CCOc1[c]c(C2CC2)ccc1 + [H] | 469.5

O=CCOc1cccc(CO)c1:

C-C: [CH]=O + [CH2]Oc1cccc(CO)c1 | 331.3
C-O: [CH2]C=O + [O]c1cccc(CO)c1 | 240.6
C-O: [O]CC=O + OCc1c[c]ccc1 | 425.3
C-C: O=CCOc1c[c]ccc1 + [CH2]O | 415.8
C-O: [CH2]c1cccc(OCC=O)c1 + [OH] | 340.6
C-H: O=[C]COc1cccc(CO)c1 + [H] | 374.0
C-H: O=C[CH]Oc1cccc(CO)c1 + [H] | 355.3
C-H: O=CCOc1[c]ccc(CO)c1 + [H] | 474.2
C-H: O=CCOc1c[c]cc(CO)c1 + [H] | 471.9
C-H: O=CCOc1cc[c]c(CO)c1 + [H] | 476.1
C-H: O=CCOc1cccc([CH]O)c1 + [H] | 346.7
O-H: [O]Cc1cccc(OCC=O)c1 + [H] | 439.4
C-H: O=CCOc1[c]c(CO)ccc1 + [H] | 475.4

O=CCOc1cccc(Cl)c1:

C-C: [CH]=O + [CH2]Oc1cccc(Cl)c1 | 330.6
C-O: [CH2]C=O + [O]c1cccc(Cl)c1 | 243.2
C-O: [O]CC=O + Clc1c[c]ccc1 | 423.9
C-Cl: O=CCOc1c[c]ccc1 + [Cl] | 404.3
C-H: O=[C]COc1cccc(Cl)c1 + [H] | 375.5
C-H: O=C[CH]Oc1cccc(Cl)c1 + [H] | 357.1
C-H: O=CCOc1[c]ccc(Cl)c1 + [H] | 474.2
C-H: O=CCOc1c[c]cc(Cl)c1 + [H] | 472.8
C-H: O=CCOc1cc[c]c(Cl)c1 + [H] | 483.5
C-H: O=CCOc1[c]c(Cl)ccc1 + [H] | 479.5

O=CCOc1cccc(F)c1:

C-C: [CH]=O + [CH2]Oc1cccc(F)c1 | 330.4
C-O: [CH2]C=O + [O]c1cccc(F)c1 | 242.3
C-O: [O]CC=O + Fc1c[c]ccc1 | 424.3
C-F: O=CCOc1c[c]ccc1 + [F] | 528.4
C-H: O=[C]COc1cccc(F)c1 + [H] | 375.2
C-H: O=C[CH]Oc1cccc(F)c1 + [H] | 356.6
C-H: O=CCOc1[c]ccc(F)c1 + [H] | 474.7
C-H: O=CCOc1c[c]cc(F)c1 + [H] | 473.0
C-H: O=CCOc1cc[c]c(F)c1 + [H] | 486.4
C-H: O=CCOc1[c]c(F)ccc1 + [H] | 483.6

O=CCOc1cccc([N+](=O)[O-])c1:

C-C: [CH]=O + [CH2]Oc1cccc([N+](=O)[O-])c1 | 330.8
C-O: [CH2]C=O + [O]c1cccc([N+](=O)[O-])c1 | 250.4
C-O: [O]CC=O + O=[N+]([O-])c1c[c]ccc1 | 425.9
C-H: O=[C]COc1cccc([N+](=O)[O-])c1 + [H] | 374.9
C-H: O=C[CH]Oc1cccc([N+](=O)[O-])c1 + [H] | 360.7
C-H: O=CCOc1[c]ccc([N+](=O)[O-])c1 + [H] | 476.1
C-H: O=CCOc1c[c]cc([N+](=O)[O-])c1 + [H] | 475.4
C-H: O=CCOc1cc[c]c([N+](=O)[O-])c1 + [H] | 487.6
C-H: O=CCOc1[c]c([N+](=O)[O-])ccc1 + [H] | 483.3
C-N: O=CCOc1c[c]ccc1 + O=[N+][O-] | 305.9